Enthalpies of isomers of C10H15ClF2O (computed, isolated molecules, 298.15 K, from a machine-learned potential, ±0.01 eV):

isomer	ΔH relative to the lowest isomer listed (eV)
O[C@@]12CCCC[C@H]1[C@@H](C(F)F)C[C@H]2Cl	0.000
O[C@@]12CCCC[C@@H]1[C@H](C(F)F)C[C@H]2Cl	0.023
O[C@@]12CCCC[C@H]1[C@@H](C(F)F)C[C@@H]2Cl	0.085
O[C@@]12CCCC[C@@H]1[C@H](C(F)F)C[C@@H]2Cl	0.200